Calculated positions (pm), relaxed molecules. Atoms in the order of the SMILES, hydrogens last

25
C8H15NO
N 337.9 28.9 -51.7
C 286.3 82.2 74.2
C 136.3 79.0 72.6
C 60.0 73.9 201.7
C 66.6 -47.8 112.1
C -55.1 -95.7 42.5
C -89.2 -65.7 -83.1
C -215.7 -111.1 -148.8
C -314.9 3.9 -161.7
O -355.2 53.2 -35.2
H 439.0 30.2 -52.3
H 309.5 -67.8 -61.9
H 321.4 27.8 162.9
H 321.1 185.2 83.8
H 91.3 135.7 -7.7
H 116.2 71.5 294.0
H -33.9 126.8 206.4
H 131.2 -126.5 149.4
H -120.0 -161.9 99.4
H -24.2 -0.9 -141.2
H -194.5 -150.1 -248.6
H -261.8 -191.0 -90.4
H -405.8 -29.8 -211.3
H -271.1 84.0 -222.2
H -275.4 65.7 16.9

SMILES: NC[C@@H]1C[C@H]1/C=C/CCO


27
C9H15NO2
C 258.1 -189.8 79.1
C 108.0 -180.3 91.8
O 53.8 -192.5 199.5
C 28.0 -158.4 -36.1
C -119.0 -130.3 -6.8
C -139.7 8.8 52.7
C -79.5 117.7 -37.0
C -97.5 252.9 29.3
N -212.1 318.8 -3.6
O -16.8 299.1 107.7
C 68.3 89.6 -62.6
C 87.2 -48.2 -124.7
H 286.8 -249.2 -7.6
H 299.7 -90.0 65.7
H 298.9 -233.1 169.9
H 36.4 -253.5 -90.1
H -174.9 -138.4 -100.4
H -158.1 -205.4 61.7
H -92.1 14.1 150.7
H -246.2 27.0 67.6
H -132.7 117.6 -132.8
H -234.9 402.2 47.4
H -282.2 275.9 -60.6
H 121.1 97.0 32.7
H 110.2 166.5 -127.5
H 36.4 -51.6 -221.5
H 192.8 -66.8 -144.5

SMILES: CC(=O)[C@H]1CC[C@@H](C(N)=O)CC1


21
C6H11ClOS2
C -107.0 -163.2 -216.0
C 11.3 -111.0 -139.3
O 57.1 -169.2 -43.4
C 75.0 15.8 -193.2
C 153.7 92.1 -88.4
S 54.3 211.6 6.4
S -114.9 109.3 53.6
C -64.6 8.5 195.8
C -36.8 94.7 316.6
Cl 16.0 -7.2 453.7
H -82.9 -169.8 -322.1
H -189.6 -92.9 -205.7
H -136.4 -260.6 -178.1
H 142.8 -17.2 -272.6
H -0.4 78.8 -240.3
H 230.3 154.8 -134.2
H 202.1 22.5 -20.2
H 21.3 -52.0 167.9
H -148.7 -58.5 214.2
H -125.7 148.2 348.7
H 43.1 165.3 296.6

SMILES: CC(=O)CCSSCCCl